Computed bond dissociation enthalpy by substituent (isolated molecules, 298.15 K, ±0.5 kcal/mol):

| substituent | molecule | product | bond dissociation enthalpy (kcal/mol) |
| --- | --- | --- | --- |
| methylsulfonyl | CS(=O)(=O)c1ccnc(C(=O)O)n1 | CS(=O)(=O)c1[c]cnc(C(=O)O)n1 + [H] | 117.5 |
| methoxy | COc1ccnc(C(=O)O)n1 | COc1[c]cnc(C(=O)O)n1 + [H] | 116.5 |
| ethyl | CCc1ccnc(C(=O)O)n1 | CCc1[c]cnc(C(=O)O)n1 + [H] | 114.8 |
| methylthio | CSc1ccnc(C(=O)O)n1 | CSc1[c]cnc(C(=O)O)n1 + [H] | 115.4 |
| aminomethyl | NCc1ccnc(C(=O)O)n1 | NCc1[c]cnc(C(=O)O)n1 + [H] | 115.1 |
| methoxycarbonyl | COC(=O)c1ccnc(C(=O)O)n1 | COC(=O)c1[c]cnc(C(=O)O)n1 + [H] | 116.8 |
| H | O=C(O)c1ncccn1 | O=C(O)c1nc[c]cn1 + [H] | 115.2 |
| acetamido | CC(=O)Nc1ccnc(C(=O)O)n1 | CC(=O)Nc1[c]cnc(C(=O)O)n1 + [H] | 115.7 |

| substituent | molecule | product | bond dissociation enthalpy (kcal/mol) |
| --- | --- | --- | --- |
| H | O=C(O)CCCBr | O=C(O)[CH]CCBr + [H] | 95.3 |
| methyl | CC(Br)CCC(=O)O | CC(Br)C[CH]C(=O)O + [H] | 95.0 |
| formyl | O=CC(Br)CCC(=O)O | O=CC(Br)C[CH]C(=O)O + [H] | 95.1 |
| isopropyl | CC(C)C(Br)CCC(=O)O | CC(C)C(Br)C[CH]C(=O)O + [H] | 94.5 |
| trimethylsilyl | C[Si](C)(C)C(Br)CCC(=O)O | C[Si](C)(C)C(Br)C[CH]C(=O)O + [H] | 94.8 |
| methylsulfonyl | CS(=O)(=O)C(Br)CCC(=O)O | CS(=O)(=O)C(Br)C[CH]C(=O)O + [H] | 95.1 |
| 4-(trifluoromethyl)phenyl | O=C(O)CCC(Br)c1ccc(C(F)(F)F)cc1 | O=C(O)[CH]CC(Br)c1ccc(C(F)(F)F)cc1 + [H] | 95.2 |

| substituent | molecule | product | bond dissociation enthalpy (kcal/mol) |
| --- | --- | --- | --- |
| chloromethyl | O=CCC(C=O)CCl | O=CC[C](C=O)CCl + [H] | 89.0 |
| hydroxy | O=CCC(O)C=O | O=CC[C](O)C=O + [H] | 80.4 |
| 2-hydroxyethyl | O=CCC(C=O)CCO | O=CC[C](C=O)CCO + [H] | 86.7 |
| methylthio | CSC(C=O)CC=O | CS[C](C=O)CC=O + [H] | 82.6 |
| cyano | N#CC(C=O)CC=O | N#C[C](C=O)CC=O + [H] | 86.3 |
| 2-oxopropyl | CC(=O)CC(C=O)CC=O | CC(=O)C[C](C=O)CC=O + [H] | 88.5 |
| H | O=CCCC=O | O=C[CH]CC=O + [H] | 92.1 |